# Bond strengths (computed, isolated molecules, 298.15 K, ±2 kJ/mol)

## C#CC(C=CCC(C)=O)OC=C

| bond | radicals formed | bond dissociation enthalpy (kJ/mol) |
| --- | --- | --- |
| C-C | [C]#C + C=CO[CH]C=CCC(C)=O | 441 |
| C-C | C#C[CH]OC=C + [CH]=CCC(C)=O | 368 |
| C-C | [CH]=CC(C#C)OC=C + [CH2]C(C)=O | 401 |
| C-C | C#CC(C=C[CH2])OC=C + acetyl radical (C[C]=O) | 289 |
| C-C | C#CC(C=CC[C]=O)OC=C + methyl radical ([CH3]) | 354 |
| C-O | C#C[CH]C=CCC(C)=O + C=C[O] | 174 |
| C-O | C#CC([O])C=CCC(C)=O + vinyl radical ([CH]=C) | 427 |
| C-H | [C]#CC(C=CCC(C)=O)OC=C + hydrogen atom ([H]) | 558 |
| C-H | C#C[C](C=CCC(C)=O)OC=C + hydrogen atom ([H]) | 315 |
| C-H | C#CC([C]=CCC(C)=O)OC=C + hydrogen atom ([H]) | 465 |
| C-H | C#CC(C=[C]CC(C)=O)OC=C + hydrogen atom ([H]) | 458 |
| C-H | C#CC(C=C[CH]C(C)=O)OC=C + hydrogen atom ([H]) | 341 |
| C-H | C#CC(C=CCC([CH2])=O)OC=C + hydrogen atom ([H]) | 403 |
| C-H | C#CC(C=CCC(C)=O)O[C]=C + hydrogen atom ([H]) | 458 |
| C-H | [CH]=COC(C#C)C=CCC(C)=O + hydrogen atom ([H]) | 476 |

## C#CC=CC(CF)OC=C

| bond | radicals formed | bond dissociation enthalpy (kJ/mol) |
| --- | --- | --- |
| C-C | [C]#C + [CH]=CC(CF)OC=C | 583 |
| C-C | [CH]=CC#C + C=CO[CH]CF | 419 |
| C-C | C#CC=C[CH]OC=C + [CH2]F | 297 |
| C-F | C#CC=CC([CH2])OC=C + fluorine atom ([F]) | 469 |
| C-O | C#CC=C[CH]CF + C=C[O] | 199 |
| C-O | C#CC=CC([O])CF + vinyl radical ([CH]=C) | 428 |
| C-H | [C]#CC=CC(CF)OC=C + hydrogen atom ([H]) | 550 |
| C-H | C#C[C]=CC(CF)OC=C + hydrogen atom ([H]) | 428 |
| C-H | C#CC=[C]C(CF)OC=C + hydrogen atom ([H]) | 469 |
| C-H | C#CC=C[C](CF)OC=C + hydrogen atom ([H]) | 339 |
| C-H | C#CC=CC([CH]F)OC=C + hydrogen atom ([H]) | 424 |
| C-H | C#CC=CC(CF)O[C]=C + hydrogen atom ([H]) | 460 |
| C-H | [CH]=COC(C=CC#C)CF + hydrogen atom ([H]) | 475 |